Geometry of N[C@@H]1[C@@H](N[C@H]2CNc3ccccc3C2)NC[C@@H]2CC[C@@H]3SCC[C@]231, C19H28N4S (calculated, isolated molecules, Å, at the energy minimum)

Rotational constants (GHz): 0.597, 0.093, 0.087

52
N[C@@H]1[C@@H](N[C@H]2CNc3ccccc3C2)NC[C@@H]2CC[C@@H]3SCC[C@]231
C 0.30 -0.66 2.54
C 0.32 -3.34 5.92
C 0.66 0.59 -1.87
H 2.96 -3.39 3.02
C -0.76 2.60 -1.87
H -1.78 2.89 -4.95
N 0.99 -0.71 -2.43
C -1.26 2.30 -0.47
H 0.19 3.12 -1.75
C -0.45 1.31 -2.63
H -0.73 -0.45 2.25
H 1.53 1.28 -1.84
H -2.67 3.11 -2.77
C -0.63 -2.32 5.85
C 2.41 -1.77 1.84
C 1.24 -2.65 3.79
H 1.97 -4.31 4.95
C 0.30 -1.62 3.71
H 2.99 -0.97 2.32
C 1.24 -3.51 4.90
H -0.43 3.94 -4.58
H -1.47 3.23 0.08
H -1.36 -0.68 4.68
C 0.26 0.35 -0.40
C -0.10 1.86 -4.02
H -0.45 1.41 1.18
H 0.75 0.29 2.85
H 2.98 -2.14 0.99
H -0.99 -1.37 -3.91
S -0.35 0.53 -5.23
H -2.41 -0.60 -4.66
N 2.14 -2.87 2.75
H -1.87 -0.26 -2.03
H -2.56 1.03 -2.99
H -2.19 1.72 -0.51
C -1.68 0.41 -2.87
C -1.47 -0.42 -4.14
H 1.94 0.55 0.69
C -1.01 3.10 -4.21
C 1.09 -1.19 1.35
N -0.17 1.61 0.23
H 1.74 -1.11 -1.88
H 0.95 2.14 -4.06
H -0.53 -0.41 -0.40
C -0.63 -1.48 4.75
H -1.36 -2.19 6.63
H 1.32 -0.61 -3.38
H -1.59 4.48 -2.59
H 0.34 -4.01 6.77
N 1.39 -0.21 0.31
C -1.62 3.42 -2.82
H 0.53 -2.01 0.88